**Reaction enthalpies from bond strengths (calculated, gas phase, 298.15 K, bond dissociation enthalpies in kJ/mol, machine-learned potential, ±3 kJ/mol)**

COCC=Cc1cccc(O)c1 + C → CCC=Cc1cccc(O)c1 + CO
Broken: C-O in COCC=Cc1cccc(O)c1 276.0, C-H in C 438.0
Formed: C-C in CCC=Cc1cccc(O)c1 295.1, O-H in CO 438.1
ΔH = 714.0 - 733.2 = -19.2 kJ/mol

COCC=Cc1cccc(SC)c1 + S → CS + COCC=Cc1cccc(S)c1
Broken: C-S in COCC=Cc1cccc(SC)c1 280.5, S-H in S 380.5
Formed: C-S in CS 311.1, S-H in COCC=Cc1cccc(S)c1 335.5
ΔH = 661.0 - 646.6 = 14.4 kJ/mol

COc1cccc(C=CCC(C)(C)C)c1 + OO → COc1cccc(C=CCO)c1 + CC(C)(C)O
Broken: C-C in COc1cccc(C=CCC(C)(C)C)c1 283.7, O-O in OO 209.5
Formed: C-O in COc1cccc(C=CCO)c1 313.4, C-O in CC(C)(C)O 402.1
ΔH = 493.2 - 715.5 = -222.3 kJ/mol

COc1cccc(C=CCC(C)C)c1 + OO → COc1cccc(C=CCC(C)O)c1 + CO
Broken: C-C in COc1cccc(C=CCC(C)C)c1 372.3, O-O in OO 209.5
Formed: C-O in COc1cccc(C=CCC(C)O)c1 406.9, C-O in CO 384.1
ΔH = 581.8 - 791.0 = -209.2 kJ/mol